Distorted molecules, calculated positions (Å) and forces (eV/Å, ±0.009). Atoms in the order of the SMILES, hydrogens last

CC(C)C(O)(O)CS

Energy above the relaxed shape: 0.147 eV

20
positions, forces
C -0.715 -0.535 1.664 -0.012 0.034 -0.005
C -0.170 -0.900 0.288 -2.699 2.109 -0.370
C -1.230 -1.641 -0.520 -0.084 0.038 -0.017
C 0.341 0.330 -0.477 -0.111 0.050 0.007
O -0.696 1.261 -0.730 -0.010 0.014 -0.045
O 0.873 -0.145 -1.681 0.023 -0.011 -0.008
C 1.385 1.106 0.322 -0.010 0.009 -0.004
S 2.237 2.362 -0.667 0.016 -0.007 0.007
H -1.144 -1.417 2.137 -0.002 -0.009 0.005
H -1.498 0.217 1.574 -0.013 0.012 0.016
H 0.057 -0.149 2.329 -0.013 -0.010 -0.009
H 0.627 -1.503 0.392 2.881 -2.204 0.397
H -1.503 -2.565 -0.011 0.003 0.002 0.002
H -0.873 -1.890 -1.516 0.005 0.004 -0.006
H -2.139 -1.043 -0.607 0.012 -0.020 -0.005
H -1.257 0.873 -1.408 0.020 0.011 0.029
H 1.396 0.578 -2.053 -0.010 -0.019 0.006
H 2.161 0.423 0.664 0.014 -0.004 0.007
H 0.924 1.579 1.183 0.006 -0.007 -0.001
H 1.152 3.111 -0.894 -0.015 0.009 -0.005

C=CC/C=C/C=C\CC

Energy above the relaxed shape: 0.300 eV

23
positions, forces
C 2.537 0.987 -3.805 0.284 -0.463 1.826
C 2.130 0.432 -2.649 -1.225 -0.017 -0.565
C 0.699 -0.109 -2.447 1.413 -1.023 0.047
C -0.042 0.609 -1.390 0.393 0.756 -0.589
C -0.458 0.087 -0.244 -0.495 0.563 0.170
C -1.163 0.869 0.745 -0.581 -0.662 2.344
C -1.637 0.382 1.955 -0.030 0.864 -1.738
C -1.608 -1.044 2.431 2.765 0.338 -1.349
C -0.674 -1.163 3.649 0.025 1.232 -0.423
H 3.543 1.356 -3.848 0.241 0.198 -0.347
H 1.882 1.089 -4.629 -0.428 0.043 -0.762
H 2.777 0.388 -1.787 0.202 -0.049 0.048
H 0.747 -1.198 -2.195 0.033 0.717 -0.136
H 0.199 -0.038 -3.397 -0.340 0.089 -0.442
H -0.175 1.668 -1.590 -0.160 0.069 0.158
H -0.306 -0.951 -0.079 0.123 -0.745 0.229
H -1.281 1.937 0.580 0.038 -0.194 -0.182
H -2.171 1.103 2.589 0.348 -0.334 -0.140
H -1.234 -1.709 1.592 -0.478 0.652 1.036
H -2.573 -1.341 2.670 -1.816 -0.658 0.528
H 0.353 -0.880 3.381 -0.321 0.043 -0.019
H -0.628 -2.156 4.011 -0.132 -1.015 0.533
H -1.007 -0.474 4.444 0.141 -0.405 -0.228

C=C(C)[C@](O)(C#N)C[SiH3]

Energy above the relaxed shape: 0.599 eV

20
positions, forces
C 1.981 -0.105 0.708 -0.012 0.055 0.022
C 1.027 -0.230 -0.216 -0.023 -0.015 -0.024
C 0.909 -1.440 -1.096 0.011 0.027 -0.010
C -0.017 0.850 -0.455 -0.007 0.029 0.089
O 0.070 1.332 -1.792 -0.016 -0.006 -0.006
C 0.184 1.992 0.469 -1.920 -11.338 -8.726
N 0.327 2.829 1.111 1.924 11.305 8.687
C -1.442 0.325 -0.283 0.015 -0.003 -0.047
Si -1.824 -0.507 1.362 -0.004 -0.013 0.006
H 2.055 0.767 1.343 0.009 -0.030 -0.015
H 2.711 -0.889 0.847 0.008 -0.012 0.007
H 0.022 -2.022 -0.846 -0.013 -0.009 0.009
H 0.827 -1.154 -2.144 -0.001 0.002 0.001
H 1.778 -2.081 -0.972 0.011 -0.011 0.000
H 0.956 1.680 -1.927 0.015 0.005 -0.008
H -2.129 1.159 -0.433 0.002 -0.006 0.001
H -1.628 -0.384 -1.092 -0.005 0.006 0.013
H -1.441 0.364 2.486 0.005 0.001 0.000
H -3.275 -0.771 1.406 0.002 0.005 0.002
H -1.101 -1.790 1.467 -0.004 0.006 0.000